# Conformers of CN[C@@H](c1nnnn1C(N)=O)[C@@H](C)/N=N/[C@@H]1CO[C@@H](/C=N/O)SC1, computed (gas phase, atoms numbered as in the SMILES, hydrogens last, ±0.4 kJ/mol)

conformer	shape	relative energy (kJ/mol)
1	C1-N2-C3-C4 -55°; N2-C3-C4-N5 101°; N7-N8-C9-N10 10°; N8-C9-N10-H30 -5°; N2-C3-C12-C13 51°; N15 on C16 equatorial; C20 on C19 equatorial	0.0
2	C1-N2-C3-C4 71°; N2-C3-C4-N5 21°; N7-N8-C9-N10 -2°; N8-C9-N10-H30 1°; N2-C3-C12-C13 -51°; N15 on C16 equatorial; C20 on C19 equatorial	0.1
3	C1-N2-C3-C4 60°; N2-C3-C4-N5 -118°; N7-N8-C9-N10 -10°; N8-C9-N10-H30 179°; N2-C3-C12-C13 63°; hydrogen bond N2-H···O11 2.15 Å	2.1
4	C1-N2-C3-C4 70°; N2-C3-C4-N5 21°; N7-N8-C9-N10 -3°; N8-C9-N10-H30 178°; N2-C3-C12-C13 -54°; N15 on C16 equatorial; C20 on C19 equatorial	4.3
5	C1-N2-C3-C4 138°; N2-C3-C4-N5 -121°; N7-N8-C9-N10 3°; N8-C9-N10-H30 -178°; N2-C3-C12-C13 59°; N15 on C16 equatorial; C20 on C19 equatorial; hydrogen bond N2-H···O11 2.23 Å	8.6